# Conformers, computed (isolated molecules, atoms numbered as in the SMILES, hydrogens last, ±0.4 kJ/mol)

## C[C@@H](CO)[C@@H]1CO1

conformer,shape,relative energy (kJ/mol)
1,C1-C2-C3-O4 -170°; C2-C3-O4-H14 -56°; C1-C2-C5-C6 -84°; hydrogen bond O4-H···O7 2.01 Å,0.0
2,C1-C2-C3-O4 54°; C2-C3-O4-H14 47°; C1-C2-C5-C6 8°; hydrogen bond O4-H···O7 2.08 Å,3.8
3,C1-C2-C3-O4 -175°; C2-C3-O4-H14 180°; C1-C2-C5-C6 144°,6.4
4,C1-C2-C3-O4 -64°; C2-C3-O4-H14 174°; C1-C2-C5-C6 17°,9.1
5,C1-C2-C3-O4 -61°; C2-C3-O4-H14 179°; C1-C2-C5-C6 145°,9.1

## C[C@@H](CO)CC=O

conformer,shape,relative energy (kJ/mol)
1,C1-C2-C3-O4 171°; C2-C3-O4-H14 44°; C1-C2-C5-C6 155°; C2-C5-C6-O7 -2°; hydrogen bond O4-H···O7 2.18 Å,0.0
2,C1-C2-C3-O4 64°; C2-C3-O4-H14 177°; C1-C2-C5-C6 168°; C2-C5-C6-O7 -5°,3.1
3,C1-C2-C3-O4 -177°; C2-C3-O4-H14 178°; C1-C2-C5-C6 71°; C2-C5-C6-O7 5°,3.3
4,C1-C2-C3-O4 -62°; C2-C3-O4-H14 -74°; C1-C2-C5-C6 164°; C2-C5-C6-O7 -4°,5.2
5,C1-C2-C3-O4 -58°; C2-C3-O4-H14 -64°; C1-C2-C5-C6 73°; C2-C5-C6-O7 8°,7.0

## C[C@@H](CO)CCc1ccccc1

conformer,shape,relative energy (kJ/mol)
1,C1-C2-C3-O4 67°; C2-C3-O4-H19 84°; C1-C2-C5-C6 177°; C2-C5-C6-C7 81°; C5-C6-C7-C8 58°,0.0
2,C1-C2-C3-O4 -59°; C2-C3-O4-H19 -64°; C1-C2-C5-C6 64°; C2-C5-C6-C7 61°; C5-C6-C7-C8 -107°,0.7
3,C1-C2-C3-O4 68°; C2-C3-O4-H19 -66°; C1-C2-C5-C6 177°; C2-C5-C6-C7 -58°; C5-C6-C7-C8 113°,1.1
4,C1-C2-C3-O4 62°; C2-C3-O4-H19 -178°; C1-C2-C5-C6 64°; C2-C5-C6-C7 61°; C5-C6-C7-C8 71°,1.9
5,C1-C2-C3-O4 70°; C2-C3-O4-H19 -66°; C1-C2-C5-C6 178°; C2-C5-C6-C7 -175°; C5-C6-C7-C8 -86°,2.3

## C[C@@H](CO)Cc1ccc(N)cc1

conformer,shape,relative energy (kJ/mol)
1,C1-C2-C3-O4 64°; C2-C3-O4-H19 180°; C1-C2-C5-C6 177°; C2-C5-C6-C7 100°; C8-C9-N10-H24 156°,0.0
2,C1-C2-C3-O4 -180°; C2-C3-O4-H19 65°; C1-C2-C5-C6 -62°; C2-C5-C6-C7 93°; C8-C9-N10-H24 27°,0.5
3,C1-C2-C3-O4 -177°; C2-C3-O4-H19 177°; C1-C2-C5-C6 -64°; C2-C5-C6-C7 89°; C8-C9-N10-H24 -28°,0.7
4,C1-C2-C3-O4 -175°; C2-C3-O4-H19 -179°; C1-C2-C5-C6 64°; C2-C5-C6-C7 -105°; C8-C9-N10-H24 -27°,1.4
5,C1-C2-C3-O4 -176°; C2-C3-O4-H19 66°; C1-C2-C5-C6 65°; C2-C5-C6-C7 76°; C8-C9-N10-H24 156°,1.7

## C[C@@H](CO)N(C)C

conformer,shape,relative energy (kJ/mol)
1,C1-C2-C3-O4 177°; C2-C3-O4-H14 -32°; C1-C2-N5-C6 -51°; hydrogen bond O4-H···N5 2.12 Å,0.0
2,C1-C2-C3-O4 71°; C2-C3-O4-H14 33°; C1-C2-N5-C6 171°; hydrogen bond O4-H···N5 2.16 Å,4.7
3,C1-C2-C3-O4 -62°; C2-C3-O4-H14 -70°; C1-C2-N5-C6 71°,16.9
4,C1-C2-C3-O4 -61°; C2-C3-O4-H14 73°; C1-C2-N5-C6 76°,17.8
5,C1-C2-C3-O4 74°; C2-C3-O4-H14 66°; C1-C2-N5-C6 -28°,18.0

## C[C@@H](CO)OC(F)(F)F

conformer,shape,relative energy (kJ/mol)
1,C1-C2-C3-O4 59°; C2-C3-O4-H16 62°; C1-C2-O5-C6 109°; C2-O5-C6-F7 -58°,0.0
2,C1-C2-C3-O4 59°; C2-C3-O4-H16 71°; C1-C2-O5-C6 175°; C2-O5-C6-F7 79°,3.0
3,C1-C2-C3-O4 -62°; C2-C3-O4-H16 -172°; C1-C2-O5-C6 130°; C2-O5-C6-F7 58°,4.6
4,C1-C2-C3-O4 -61°; C2-C3-O4-H16 -179°; C1-C2-O5-C6 106°; C2-O5-C6-F7 62°,4.9
5,C1-C2-C3-O4 -61°; C2-C3-O4-H16 -80°; C1-C2-O5-C6 106°; C2-O5-C6-F7 -58°,5.8